Calculated geometry and vibrations of O=C(Nc1c(CF)ccc(NO)c1/C=N\O)N[C@@H]1CCOCS1, C13H17FN4O4S (isolated molecules, Å, at the energy minimum):

Harmonic vibrations (cm^-1): 29, 41, 56, 72, 78, 95, 101, 122, 130, 138, 148, 161, 196, 206, 218, 257, 267, 285, 312, 316, 336, 345, 357, 380, 400, 426, 438, 459, 466, 488, 495, 535, 538, 569, 578, 605, 639, 651, 677, 697, 719, 733, 750, 765, 785, 823, 836, 860, 875, 886, 904, 925, 949, 961, 979, 990, 1012, 1029, 1036, 1055, 1064, 1091, 1110, 1145, 1179, 1185, 1213, 1259, 1262, 1268, 1272, 1303, 1308, 1318, 1327, 1336, 1339, 1343, 1379, 1392, 1404, 1409, 1415, 1421, 1451, 1476, 1484, 1489, 1500, 1505, 1511, 1518, 1581, 1638, 1657, 1682, 1762, 3003, 3021, 3055, 3065, 3074, 3122, 3133, 3144, 3145, 3166, 3177, 3241, 3513, 3553, 3647, 3716, 3827
Zero-point energy: 824.1 kJ/mol
Entropy at 298.15 K (vibrations below 60 cm^-1 counted as 60): 638.0 J/(mol K)
Rotational constants (GHz): 0.372, 0.184, 0.145

40
C13H17FN4O4S
H 1.66 3.83 -1.02
H -0.56 -2.42 -0.80
C 2.37 -1.68 0.15
H 0.06 -0.50 0.57
O 1.20 1.89 2.27
H -5.35 2.58 -1.86
O -0.86 -1.51 -0.88
C 2.07 -1.58 1.65
C 0.77 -3.96 1.14
C 1.14 0.80 1.73
H -0.16 -4.53 1.20
H 1.66 3.30 0.69
H -3.96 0.49 -1.74
N -3.95 1.43 -1.35
C 2.30 -3.10 -0.39
C -0.50 1.37 -0.02
H -3.35 -0.22 0.67
H 3.05 -3.74 0.10
N 0.26 0.47 0.73
H 3.39 -1.29 0.00
H 1.71 -1.04 -0.42
H 2.45 -0.01 2.99
N 1.99 -0.22 2.12
O -4.59 2.23 -2.33
S 0.52 -2.46 2.12
O 1.02 -3.69 -0.22
N -2.03 -1.48 -0.10
H 2.50 -3.10 -1.46
H -2.77 3.73 -2.11
C -2.15 3.08 -1.52
H 1.59 -4.54 1.55
C -2.42 -0.27 0.11
C -2.62 1.85 -1.10
C 0.02 2.59 -0.51
C -0.83 3.42 -1.24
C -1.81 0.99 -0.35
F 2.31 1.96 -0.64
H 2.88 -2.05 2.20
C 1.44 3.01 -0.33
H -0.43 4.35 -1.62